# Computed enthalpies of homolysis (isolated molecules, 298.15 K, some bonds left out, ±0.6 kcal/mol)

## CC(=O)NCC(CCC(N)=O)c1ccccc1

| bond | radicals formed | enthalpy of homolysis (kcal/mol) |
| --- | --- | --- |
| C-C | methyl radical ([CH3]) + NC(=O)CCC(CN[C]=O)c1ccccc1 | 88.4 |
| C-N | acetyl radical (C[C]=O) + [NH]CC(CCC(N)=O)c1ccccc1 | 97.7 |
| C-N | CC([NH])=O + [CH2]C(CCC(N)=O)c1ccccc1 | 98.1 |
| C-C | [CH2]NC(C)=O + NC(=O)CC[CH]c1ccccc1 | 73.9 |
| C-C | CC(=O)NC[CH]c1ccccc1 + [CH2]CC(N)=O | 83.9 |
| C-C | [CH2]C(CNC(C)=O)c1ccccc1 + [CH2]C(N)=O | 88.4 |
| C-C | [CH2]CC(CNC(C)=O)c1ccccc1 + N[C]=O | 89.5 |
| C-N | CC(=O)NCC(CC[C]=O)c1ccccc1 + amino radical ([NH2]) | 100.7 |
| C-C | CC(=O)NC[CH]CCC(N)=O + phenyl radical ([c]1ccccc1) | 101.0 |
| C-H | [CH2]C(=O)NCC(CCC(N)=O)c1ccccc1 + hydrogen atom ([H]) | 98.3 |
| N-H | CC(=O)[N]CC(CCC(N)=O)c1ccccc1 + hydrogen atom ([H]) | 108.7 |
| C-H | CC(=O)N[CH]C(CCC(N)=O)c1ccccc1 + hydrogen atom ([H]) | 92.9 |
| C-H | CC(=O)NC[C](CCC(N)=O)c1ccccc1 + hydrogen atom ([H]) | 87.7 |
| C-H | CC(=O)NCC([CH]CC(N)=O)c1ccccc1 + hydrogen atom ([H]) | 98.9 |
| C-H | CC(=O)NCC(C[CH]C(N)=O)c1ccccc1 + hydrogen atom ([H]) | 92.9 |
| N-H | CC(=O)NCC(CCC([NH])=O)c1ccccc1 + hydrogen atom ([H]) | 113.7 |
| C-H | CC(=O)NCC(CCC(N)=O)c1[c]cccc1 + hydrogen atom ([H]) | 111.0 |
| C-H | CC(=O)NCC(CCC(N)=O)c1c[c]ccc1 + hydrogen atom ([H]) | 112.3 |
| C-H | CC(=O)NCC(CCC(N)=O)c1cc[c]cc1 + hydrogen atom ([H]) | 113.0 |

## CC(=O)NCC(CCO)c1ccccc1

| bond | radicals formed | enthalpy of homolysis (kcal/mol) |
| --- | --- | --- |
| C-C | methyl radical ([CH3]) + O=[C]NCC(CCO)c1ccccc1 | 89.9 |
| C-N | acetyl radical (C[C]=O) + [NH]CC(CCO)c1ccccc1 | 100.5 |
| C-N | CC([NH])=O + [CH2]C(CCO)c1ccccc1 | 99.5 |
| C-C | [CH2]NC(C)=O + OCC[CH]c1ccccc1 | 74.9 |
| C-C | CC(=O)NC[CH]c1ccccc1 + [CH2]CO | 84.6 |
| C-C | [CH2]C(CNC(C)=O)c1ccccc1 + [CH2]O | 89.3 |
| C-O | [CH2]CC(CNC(C)=O)c1ccccc1 + hydroxyl radical ([OH]) | 97.0 |
| C-C | CC(=O)NC[CH]CCO + phenyl radical ([c]1ccccc1) | 102.3 |
| C-H | [CH2]C(=O)NCC(CCO)c1ccccc1 + hydrogen atom ([H]) | 98.5 |
| N-H | CC(=O)[N]CC(CCO)c1ccccc1 + hydrogen atom ([H]) | 109.7 |
| C-H | CC(=O)N[CH]C(CCO)c1ccccc1 + hydrogen atom ([H]) | 98.1 |
| C-H | CC(=O)NC[C](CCO)c1ccccc1 + hydrogen atom ([H]) | 88.8 |
| C-H | CC(=O)NCC([CH]CO)c1ccccc1 + hydrogen atom ([H]) | 99.0 |
| C-H | CC(=O)NCC(C[CH]O)c1ccccc1 + hydrogen atom ([H]) | 92.7 |
| O-H | CC(=O)NCC(CC[O])c1ccccc1 + hydrogen atom ([H]) | 107.7 |
| C-H | CC(=O)NCC(CCO)c1[c]cccc1 + hydrogen atom ([H]) | 111.9 |
| C-H | CC(=O)NCC(CCO)c1c[c]ccc1 + hydrogen atom ([H]) | 112.4 |
| C-H | CC(=O)NCC(CCO)c1cc[c]cc1 + hydrogen atom ([H]) | 113.0 |

## CC(=O)NCC(CN)CCBr

| bond | radicals formed | enthalpy of homolysis (kcal/mol) |
| --- | --- | --- |
| C-C | methyl radical ([CH3]) + NCC(CCBr)CN[C]=O | 88.4 |
| C-N | acetyl radical (C[C]=O) + [NH]CC(CN)CCBr | 100.1 |
| C-N | CC([NH])=O + [CH2]C(CN)CCBr | 99.0 |
| C-C | [CH2]NC(C)=O + NC[CH]CCBr | 85.3 |
| C-C | CC(=O)NC[CH]CCBr + [CH2]N | 83.7 |
| C-N | [CH2]C(CCBr)CNC(C)=O + amino radical ([NH2]) | 87.1 |
| C-C | CC(=O)NC[CH]CN + [CH2]CBr | 89.1 |
| C-C | [CH2]C(CN)CNC(C)=O + [CH2]Br | 90.9 |
| C-Br | [CH2]CC(CN)CNC(C)=O + bromine atom ([Br]) | 71.7 |
| C-H | [CH2]C(=O)NCC(CN)CCBr + hydrogen atom ([H]) | 98.4 |
| N-H | CC(=O)[N]CC(CN)CCBr + hydrogen atom ([H]) | 108.8 |
| C-H | CC(=O)N[CH]C(CN)CCBr + hydrogen atom ([H]) | 93.7 |
| C-H | CC(=O)NC[C](CN)CCBr + hydrogen atom ([H]) | 98.3 |
| C-H | CC(=O)NCC([CH]N)CCBr + hydrogen atom ([H]) | 93.2 |
| N-H | CC(=O)NCC(C[NH])CCBr + hydrogen atom ([H]) | 100.9 |
| C-H | CC(=O)NCC([CH]CBr)CN + hydrogen atom ([H]) | 97.5 |
| C-H | CC(=O)NCC(CN)C[CH]Br + hydrogen atom ([H]) | 98.8 |

## CC(=O)NCCC(C)CF

| bond | radicals formed | enthalpy of homolysis (kcal/mol) |
| --- | --- | --- |
| C-C | methyl radical ([CH3]) + CC(CF)CCN[C]=O | 88.6 |
| C-N | acetyl radical (C[C]=O) + CC(CF)CC[NH] | 97.2 |
| C-N | CC([NH])=O + [CH2]CC(C)CF | 96.5 |
| C-C | [CH2]NC(C)=O + [CH2]C(C)CF | 84.3 |
| C-C | [CH2]CNC(C)=O + C[CH]CF | 90.2 |
| C-C | CC(=O)NCC[CH]CF + methyl radical ([CH3]) | 88.4 |
| C-C | C[CH]CCNC(C)=O + [CH2]F | 91.6 |
| C-F | [CH2]C(C)CCNC(C)=O + fluorine atom ([F]) | 114.0 |
| C-H | [CH2]C(=O)NCCC(C)CF + hydrogen atom ([H]) | 98.6 |
| N-H | CC(=O)[N]CCC(C)CF + hydrogen atom ([H]) | 107.3 |
| C-H | CC(=O)N[CH]CC(C)CF + hydrogen atom ([H]) | 94.6 |
| C-H | CC(=O)NC[CH]C(C)CF + hydrogen atom ([H]) | 100.1 |
| C-H | C[C](CF)CCNC(C)=O + hydrogen atom ([H]) | 97.9 |
| C-H | [CH2]C(CF)CCNC(C)=O + hydrogen atom ([H]) | 101.9 |
| C-H | CC(=O)NCCC(C)[CH]F + hydrogen atom ([H]) | 100.0 |

## CC(=O)NCCC(CS(C)(=O)=O)C1CC1

| bond | radicals formed | enthalpy of homolysis (kcal/mol) |
| --- | --- | --- |
| C-C | methyl radical ([CH3]) + CS(=O)(=O)CC(CCN[C]=O)C1CC1 | 87.6 |
| C-N | acetyl radical (C[C]=O) + CS(=O)(=O)CC(CC[NH])C1CC1 | 97.3 |
| C-N | CC([NH])=O + [CH2]CC(CS(C)(=O)=O)C1CC1 | 98.3 |
| C-C | [CH2]NC(C)=O + [CH2]C(CS(C)(=O)=O)C1CC1 | 85.6 |
| C-C | [CH2]CNC(C)=O + CS(=O)(=O)C[CH]C1CC1 | 86.7 |
| C-C | CC(=O)NCC[CH]C1CC1 + [CH2]S(C)(=O)=O | 90.8 |
| C-S | [CH2]C(CCNC(C)=O)C1CC1 + C[S](=O)=O | 74.1 |
| C-S | CC(=O)NCCC(C[S](=O)=O)C1CC1 + methyl radical ([CH3]) | 70.4 |
| C-H | [CH2]C(=O)NCCC(CS(C)(=O)=O)C1CC1 + hydrogen atom ([H]) | 97.6 |
| N-H | CC(=O)[N]CCC(CS(C)(=O)=O)C1CC1 + hydrogen atom ([H]) | 107.0 |
| C-H | CC(=O)N[CH]CC(CS(C)(=O)=O)C1CC1 + hydrogen atom ([H]) | 91.2 |
| C-H | CC(=O)NC[CH]C(CS(C)(=O)=O)C1CC1 + hydrogen atom ([H]) | 97.8 |
| C-H | CC(=O)NCC[C](CS(C)(=O)=O)C1CC1 + hydrogen atom ([H]) | 90.6 |
| C-H | CC(=O)NCCC([CH]S(C)(=O)=O)C1CC1 + hydrogen atom ([H]) | 99.6 |
| C-H | [CH2]S(=O)(=O)CC(CCNC(C)=O)C1CC1 + hydrogen atom ([H]) | 103.7 |
| C-H | CC(=O)NCCC(CS(C)(=O)=O)[C]1CC1 + hydrogen atom ([H]) | 106.5 |
| C-H | CC(=O)NCCC(CS(C)(=O)=O)C1[CH]C1 + hydrogen atom ([H]) | 108.2 |

## CC(=O)OC(CCC(C)C)CC(F)(F)F

| bond | radicals formed | enthalpy of homolysis (kcal/mol) |
| --- | --- | --- |
| C-C | methyl radical ([CH3]) + CC(C)CCC(CC(F)(F)F)O[C]=O | 94.9 |
| C-O | acetyl radical (C[C]=O) + CC(C)CCC([O])CC(F)(F)F | 101.2 |
| C-O | CC([O])=O + CC(C)CC[CH]CC(F)(F)F | 89.0 |
| C-C | CC(=O)O[CH]CC(F)(F)F + [CH2]CC(C)C | 89.0 |
| C-C | [CH2]C(CC(F)(F)F)OC(C)=O + [CH2]C(C)C | 90.7 |
| C-C | [CH2]CC(CC(F)(F)F)OC(C)=O + isopropyl radical (C[CH]C) | 87.3 |
| C-C | C[CH]CCC(CC(F)(F)F)OC(C)=O + methyl radical ([CH3]) | 88.2 |
| C-C | CC(=O)O[CH]CCC(C)C + [CH2]C(F)(F)F | 91.0 |
| C-C | [CH2]C(CCC(C)C)OC(C)=O + F[C](F)F | 100.8 |
| C-F | CC(=O)OC(CCC(C)C)C[C](F)F + fluorine atom ([F]) | 127.0 |
| C-H | [CH2]C(=O)OC(CCC(C)C)CC(F)(F)F + hydrogen atom ([H]) | 98.6 |
| C-H | CC(=O)O[C](CCC(C)C)CC(F)(F)F + hydrogen atom ([H]) | 98.5 |
| C-H | CC(=O)OC([CH]CC(C)C)CC(F)(F)F + hydrogen atom ([H]) | 99.9 |
| C-H | CC(=O)OC(C[CH]C(C)C)CC(F)(F)F + hydrogen atom ([H]) | 98.4 |
| C-H | C[C](C)CCC(CC(F)(F)F)OC(C)=O + hydrogen atom ([H]) | 96.4 |
| C-H | [CH2]C(C)CCC(CC(F)(F)F)OC(C)=O + hydrogen atom ([H]) | 102.0 |
| C-H | CC(=O)OC([CH]C(F)(F)F)CCC(C)C + hydrogen atom ([H]) | 103.3 |